Geometry, calculated (gas phase, Å, at the energy minimum)

CC[C@H]1NC(=O)[C@H]1C(=O)O, C6H9NO3

Rotational constants (GHz): 1.798, 1.178, 0.795

19
CC[C@H]1NC(=O)[C@H]1C(=O)O C6H9NO3
C 2.463 -0.432 0.597
C 1.200 -0.486 -0.251
C -0.046 -0.510 0.605
N -0.311 0.753 1.332
C -1.416 1.078 0.618
O -2.108 2.066 0.521
C -1.407 -0.267 -0.107
C -1.485 -0.205 -1.615
O -0.995 -1.024 -2.339
O -2.190 0.832 -2.088
H 3.352 -0.428 -0.030
H 2.493 0.469 1.211
H 2.525 -1.294 1.261
H 1.156 0.375 -0.921
H 1.196 -1.374 -0.883
H -0.048 -1.373 1.269
H 0.268 1.319 1.930
H -2.200 -0.923 0.249
H -2.445 1.424 -1.358

CC[C@H]1NC(=O)[C@@H]1C(=O)O, C6H9NO3

Rotational constants (GHz): 1.591, 1.165, 0.802

19
CC[C@H]1NC(=O)[C@@H]1C(=O)O C6H9NO3
C 1.842 -0.142 1.488
C 1.091 1.028 0.869
C -0.288 0.612 0.410
N -1.042 1.630 -0.338
C -1.220 0.878 -1.459
O -1.819 1.039 -2.484
C -0.352 -0.269 -0.858
C -1.097 -1.561 -0.734
O -1.883 -1.827 0.138
O -0.805 -2.398 -1.744
H 2.837 0.155 1.812
H 1.308 -0.534 2.353
H 1.954 -0.957 0.771
H 1.640 1.433 0.016
H 0.993 1.837 1.596
H -0.870 0.177 1.222
H -1.510 2.471 -0.045
H 0.590 -0.399 -1.385
H -1.368 -3.174 -1.628